Reaction enthalpies from bond strengths, computed (isolated molecules, 298.15 K, bond dissociation enthalpies in kcal/mol, ±0.5 kcal/mol)

COC(=O)c1cocc1O + chlorine, ClCl -> hydrogen chloride, Cl + COC(=O)c1coc(Cl)c1O; broken H-C in COC(=O)c1cocc1O 122.3, Cl-Cl in chlorine, ClCl 57.8; formed H-Cl in hydrogen chloride, Cl 103.0, C-Cl in COC(=O)c1coc(Cl)c1O 102.5; ΔH 180.1 - 205.5 = -25.4 kcal/mol